Calculated geometry (gas phase, Å, at the energy minimum)

23
C8H12O3
O -1.65 -3.46 0.67
C -1.26 1.86 0.21
H 0.64 2.64 0.82
H -2.02 1.11 0.43
C 1.37 0.46 -0.31
H -0.62 -2.71 -1.47
H -0.67 -1.02 -0.95
H 3.01 -1.03 -0.29
C -0.03 1.81 1.06
H -0.70 3.48 -0.99
H 2.16 1.22 -0.34
H -0.29 1.87 2.12
H -0.21 -0.91 1.41
C 1.94 -0.92 -0.41
O -0.78 -1.66 1.65
C -0.30 -2.02 -0.70
C -1.45 2.74 -0.77
C -0.98 -2.46 0.59
O 0.66 0.57 0.93
C 1.19 -2.01 -0.58
H 0.68 0.66 -1.14
H -2.35 2.75 -1.35
H 1.67 -2.98 -0.59

Structure: C=CCOC/C=C\CC(=O)O

33
C13H17NO2
H -4.24 2.06 3.44
C -3.65 1.23 3.07
C -0.16 0.00 -1.78
C -2.21 -0.88 2.18
C 1.21 -0.38 -1.27
H -1.66 -1.76 1.87
O 3.58 -1.60 -1.48
H 3.71 -0.45 -4.37
C -0.88 0.56 0.57
C -1.93 0.37 1.63
H -0.39 -0.58 -2.68
H 4.42 0.75 -3.31
H 5.13 -0.87 -3.39
C 0.51 0.16 1.07
H -2.20 0.09 -1.08
C -2.68 1.45 2.10
H 1.63 1.44 -0.26
C -3.19 -0.99 3.15
H -3.41 -1.95 3.59
C 4.21 -0.31 -3.42
H 0.50 -0.89 1.36
H -0.13 1.05 -2.08
H -0.85 1.62 0.31
C 3.32 -0.75 -2.30
H -1.28 -1.28 -0.47
O 2.15 -0.08 -2.32
C -1.22 -0.22 -0.71
H 0.76 0.73 1.97
C 1.57 0.38 -0.01
H 2.55 0.07 0.35
H -2.52 2.44 1.71
N -3.92 0.04 3.61
H 1.26 -1.46 -1.07

Structure: CC(=O)O[C@@H]1CC[C@@H](c2ccncc2)CC1

26
C12H12N2
N -1.94 3.70 2.17
H -2.09 1.99 -2.06
N 2.12 -1.38 1.94
C -1.01 0.75 -0.68
H 2.48 -1.73 -1.58
C -1.60 2.74 1.21
C -0.86 1.61 1.57
C 2.34 -2.16 1.12
C -0.57 0.63 0.64
C 2.60 -3.13 0.06
C -0.09 -1.41 -1.48
C 2.03 -2.68 -1.29
H -0.04 -3.42 -0.99
H -1.03 -0.05 -2.71
H 0.02 -0.22 0.94
H -2.62 3.73 -0.40
H -0.51 1.50 2.59
H -2.11 4.62 1.80
C -1.74 1.88 -1.04
C -2.04 2.87 -0.10
H -1.30 3.74 2.95
H 2.16 -4.08 0.36
C -0.71 -0.27 -1.70
C 0.53 -2.53 -1.25
H 3.68 -3.28 -0.01
H 2.31 -3.43 -2.04

Structure: N#CCCC=C=Cc1ccc(N)cc1

19
C8H7ClN2S
C -0.16 0.02 0.37
H -1.19 4.81 0.67
H 0.06 4.29 -1.58
Cl -0.60 -4.66 -0.22
S -1.08 2.46 1.30
H -0.65 -2.49 2.06
C 0.45 -0.95 -0.47
H 1.45 -3.90 0.61
H 0.91 -0.80 -1.43
C -0.84 3.85 0.33
C -0.19 3.55 -0.84
C 0.77 -3.50 -0.14
N -0.32 -1.84 1.36
C 0.31 -2.14 0.21
H 0.63 1.73 -1.79
C -0.30 1.45 0.14
N -0.63 -0.54 1.48
C 0.12 2.17 -0.94
H 1.25 -3.50 -1.11

Structure: ClCc1cc(-c2cccs2)n[nH]1

34
C15H13N5O
C 1.31 0.78 -0.27
C 0.59 -0.80 -2.14
C 1.99 -2.68 -2.63
C 1.00 2.01 -1.07
H 0.15 -2.25 -3.66
H -0.95 -2.56 2.29
C 0.84 -1.94 -2.89
C -3.51 0.30 2.77
H -0.29 -0.19 -2.30
H 2.82 3.31 -1.05
N -0.20 3.39 -2.24
C -1.55 -0.59 1.69
H -4.42 -0.95 4.25
H 0.05 1.37 1.44
H -4.24 1.09 2.87
H -2.40 1.32 1.22
N 1.03 3.91 -2.06
C -1.67 -1.76 2.44
N 2.61 -1.14 -0.90
C 2.85 -2.24 -1.63
H 3.75 -2.78 -1.39
H -2.77 -2.78 3.96
C 1.51 -0.44 -1.16
C -3.62 -0.85 3.54
C 0.19 0.55 0.73
H 1.24 4.81 -2.44
O 2.50 1.04 0.45
C -2.48 0.44 1.84
C 1.81 3.09 -1.33
H 2.23 -3.57 -3.19
C -2.69 -1.88 3.37
H 3.02 0.23 0.36
N -0.22 2.24 -1.63
N -0.50 -0.51 0.74

Structure: O[C@](/C=N/c1ccccc1)(c1ccccn1)c1c[nH]nn1

34
C15H13N5O
C -1.18 -0.03 -0.01
H -3.09 2.26 -1.30
H -2.73 0.21 1.66
C -1.26 -3.08 1.88
C -1.66 1.11 -2.43
C -0.54 -1.98 1.47
H 1.20 3.51 -1.84
N -2.11 0.93 -0.09
C 2.47 1.78 -1.82
C -0.47 -0.50 -1.11
H -2.26 -3.20 2.23
H -0.50 -5.07 1.95
C 0.99 2.41 -0.03
C -0.71 0.09 -2.34
N -0.38 -4.09 1.75
H 3.63 0.00 -1.49
H 2.65 -0.45 0.74
H -0.34 0.21 3.33
H -1.88 1.59 -3.37
H -0.17 -0.23 -3.21
C -0.07 0.30 2.28
C -1.00 -0.56 1.42
H 0.27 -1.27 -0.99
O -2.26 -0.54 2.06
H 2.89 1.98 -2.80
C -2.33 1.49 -1.28
C 2.35 0.42 0.17
H 0.26 3.08 0.40
N 0.89 1.07 2.00
N 0.72 -2.38 1.14
C 1.38 1.28 0.69
N 0.81 -3.67 1.31
C 1.53 2.65 -1.28
C 2.89 0.68 -1.09

Structure: O[C@](/C=N\c1ccccc1)(c1ccccn1)c1c[nH]nn1